## Computed vibrations (gas phase, harmonic)

### CN(C)CC(=O)Nc1onnc1Cl, C6H9ClN4O2

Frequencies (harmonic, cm-1): 20, 50, 65, 82, 120, 158, 210, 234, 252, 259, 319, 336, 374, 400, 417, 491, 512, 580, 606, 622, 664, 707, 727, 840, 891, 960, 982, 1002, 1070, 1074, 1124, 1152, 1168, 1204, 1215, 1261, 1306, 1312, 1377, 1410, 1448, 1449, 1466, 1485, 1494, 1494, 1508, 1511, 1521, 1663, 1803, 2973, 2976, 3004, 3081, 3085, 3089, 3131, 3135, 3502
Zero-point energy: 433 kJ/mol
Entropy at 298.15 K (vibrations below 60 cm^-1 counted as 60): 477.6 J/(mol K)
Rotational constants (GHz): 1.085, 0.436, 0.332

### CN(C)CC(=O)OC(=O)[C@@H]1S[C@@H](O)C[C@@H](S)[C@H]1Cl, C10H16ClNO4S2

Frequencies (harmonic, cm-1): 26, 59, 66, 78, 89, 95, 109, 123, 150, 173, 187, 203, 224, 232, 246, 252, 273, 282, 310, 317, 335, 351, 363, 404, 407, 415, 469, 494, 509, 540, 563, 665, 688, 702, 726, 745, 804, 820, 855, 889, 898, 939, 963, 1018, 1020, 1041, 1048, 1069, 1072, 1108, 1125, 1126, 1133, 1162, 1170, 1207, 1216, 1235, 1254, 1267, 1297, 1309, 1312, 1314, 1323, 1326, 1351, 1372, 1390, 1444, 1446, 1465, 1484, 1485, 1495, 1508, 1512, 1522, 1813, 1860, 2701, 2965, 2968, 2995, 3053, 3058, 3063, 3075, 3077, 3099, 3105, 3114, 3122, 3122, 3125, 3830
Zero-point energy: 693 kJ/mol
Entropy at 298.15 K (vibrations below 60 cm^-1 counted as 60): 600.6 J/(mol K)
Rotational constants (GHz): 0.420, 0.258, 0.218